Calculated geometry (gas phase, Å, at the energy minimum):

41
C14H17ClN6O2S
C 1.91 0.83 2.67
N 2.81 3.57 0.47
C -0.34 -1.76 0.89
C -2.52 -0.58 0.11
H -0.76 -2.03 1.86
H 0.89 -1.94 -1.77
C 1.20 0.03 -0.18
N 2.69 2.95 1.58
H -1.43 -2.36 -3.31
H 0.32 -2.59 0.60
H -0.26 0.31 1.34
C -1.38 3.02 -1.49
H 2.52 -2.57 -1.83
N -2.15 0.90 -1.76
O -1.00 -1.80 -1.42
C 1.43 -0.56 2.26
N 1.87 -1.84 -1.57
N -1.77 2.06 -2.30
C -1.40 2.87 -0.09
H -3.45 -0.86 -0.39
C 0.45 -0.47 1.08
C -2.11 0.76 -0.44
C 2.15 1.70 1.47
H -2.72 -1.43 -2.53
H 1.16 1.32 3.30
H -2.08 -2.66 0.09
H 2.83 0.77 3.26
N -1.77 1.73 0.44
C 1.83 1.34 0.19
C -1.51 -1.74 -0.09
C -1.96 -2.20 -2.38
Cl -0.88 4.50 -2.18
H 0.49 0.17 -0.99
H 2.28 -1.18 1.98
C 2.28 -0.95 -0.64
H -2.44 -3.14 -2.07
H 0.94 -1.04 3.11
H -2.72 -0.48 1.17
H -1.11 3.68 0.56
O 3.41 -0.92 -0.19
S 2.26 2.62 -0.82
SMILES: CO[C@H](Cc1ncc(Cl)nn1)C[C@H]1CCc2nnsc2[C@H]1C(N)=O

41
C14H17ClN6O2S
C -1.96 0.68 -2.94
H -0.73 -4.41 -0.86
S -1.38 2.91 -0.08
H 2.11 -1.23 0.06
H 1.13 0.01 -0.69
C 0.93 2.41 0.67
H 1.31 -2.17 -2.37
H 2.65 -0.10 2.21
H -1.27 -3.73 0.70
H -1.85 1.79 4.19
C 0.28 -2.02 -2.06
H -1.12 2.60 2.84
C -0.32 1.84 0.71
H -0.33 -2.86 -2.40
C -1.29 0.54 2.69
C -1.06 1.53 -3.58
C 1.10 -0.82 0.01
H 0.46 -1.19 2.02
N -0.16 4.03 -0.40
H -3.00 0.96 -2.82
H -1.35 -0.02 0.68
H 2.79 1.46 0.37
Cl -1.58 3.06 -4.15
O 0.61 -3.13 0.09
H 1.43 0.85 3.03
C -0.25 -0.76 -2.67
C -0.41 -4.10 0.14
O -1.66 -0.49 3.21
N -1.40 1.75 3.29
C 1.77 0.52 2.05
N -1.55 -0.48 -2.48
H 2.73 2.46 1.80
H -0.84 -1.73 -0.26
N 0.20 1.20 -3.77
C 0.20 -1.92 -0.53
H 0.00 -4.97 0.66
N 0.98 3.62 0.04
N 0.62 0.02 -3.30
C -0.63 0.51 1.31
C 0.68 -0.32 1.39
C 2.15 1.74 1.21
SMILES: CO[C@H](Cc1ncc(Cl)nn1)C[C@H]1CCc2nnsc2[C@@H]1C(N)=O

41
C14H17ClN6O2S
C 0.33 1.08 0.89
C -1.83 -2.13 1.40
O 1.84 -1.09 -1.18
N -0.87 -4.45 1.51
H -2.56 -2.44 2.15
H -2.96 3.53 0.12
N 3.41 -1.30 0.42
H -1.71 2.64 -1.47
C 0.53 -0.03 -3.70
H -1.01 -0.64 2.72
O -1.67 2.34 1.24
Cl 3.01 0.17 -4.75
N 1.01 2.05 -2.06
C -0.13 1.36 -2.06
C 0.62 -2.71 1.25
C -0.61 2.14 0.32
N 0.22 -5.12 1.49
H 3.65 -1.32 1.40
S 1.57 -4.12 1.30
H -1.68 4.39 1.00
N -0.43 0.33 -2.87
N 1.98 1.69 -2.91
H -3.04 3.67 1.88
C -0.12 -0.38 0.78
C -0.69 -3.10 1.39
C 1.75 0.66 -3.69
C -1.31 -0.72 1.67
H 1.52 -0.96 2.04
C 1.07 -1.29 1.10
H -0.39 -0.60 -0.26
H -2.34 -2.17 0.43
C -1.17 1.77 -1.06
H -1.89 0.96 -0.96
H -2.11 0.01 1.52
H 0.36 -0.86 -4.37
H 0.49 1.33 1.94
H 1.28 1.19 0.38
C 2.13 -1.20 -0.00
H 4.15 -1.27 -0.26
C -2.37 3.55 1.04
H -0.04 3.06 0.23
SMILES: CO[C@H](Cc1ncc(Cl)nn1)C[C@@H]1CCc2nnsc2[C@H]1C(N)=O

24
C9H11ClO2Si
O 1.48 -1.72 0.44
H 1.64 -2.81 -1.32
H 3.08 -0.63 2.03
C -1.02 0.07 -0.67
C -2.06 2.12 0.91
Cl -2.70 3.39 1.90
O 2.20 -0.19 -1.02
C -2.10 -0.16 0.19
H 0.36 1.57 -1.37
C -0.48 1.36 -0.72
H -0.58 3.38 0.02
H 0.33 -3.23 -0.22
Si -0.33 -1.33 -1.70
H 0.27 -0.85 -2.95
H 1.88 0.64 1.81
C 0.86 -2.40 -0.68
H -2.55 -1.14 0.24
H 3.46 0.79 1.01
C -2.62 0.85 0.98
H -1.46 -2.23 -2.04
C 2.69 0.09 1.32
H -3.46 0.67 1.65
C 2.12 -0.60 0.12
C -0.99 2.39 0.06
SMILES: CC(=O)OC[SiH2]c1ccc(Cl)cc1

33
C14H18O
C 2.35 -1.24 1.42
H 1.06 -3.46 0.05
H -1.84 4.16 -1.07
H 0.18 0.24 -1.87
H 2.94 -2.26 -1.00
H 3.48 0.08 0.14
H 0.46 -2.10 -1.93
H -0.53 -2.74 0.22
C 0.53 -2.51 0.19
H 0.23 -1.09 1.77
C -3.00 0.77 0.35
C 0.96 -1.86 1.51
H 3.12 -2.02 1.43
C 0.29 -0.20 -0.88
C -1.32 2.11 -0.76
C -3.42 3.11 -0.08
H 0.93 0.92 0.88
C -3.83 1.88 0.44
H 2.53 -0.60 2.29
C 1.35 0.57 -0.06
H 0.93 -2.60 2.31
H -4.07 3.97 -0.01
C -2.17 3.22 -0.67
C 0.84 -1.63 -1.02
H -4.80 1.78 0.90
C -1.74 0.89 -0.24
C 2.51 -0.42 0.13
H 2.61 -0.84 -2.00
H -0.35 2.23 -1.21
H -3.30 -0.19 0.74
O -1.00 -0.25 -0.27
C 2.34 -1.35 -1.07
H 1.70 1.45 -0.61
SMILES: c1ccc(O[C@H]2C[C@H]3CCC[C@@H]2C3)cc1

33
C14H18O
C 0.61 -0.05 -2.36
H -0.35 -1.40 3.90
C -0.84 1.83 -2.83
H 0.82 -0.11 4.16
H 1.76 -2.14 2.93
H 0.19 0.37 -5.71
H -1.44 2.64 -2.45
H -1.99 -1.35 2.06
C -0.18 1.01 -1.91
C -0.70 1.60 -4.18
C 0.73 -0.27 -3.73
H -0.06 -2.75 1.43
H 1.11 -0.70 -1.67
O -0.37 1.33 -0.60
C 0.27 0.53 0.39
H -1.29 0.86 3.37
H 1.07 1.57 2.16
C 1.23 -1.33 2.42
H 1.25 -2.16 0.43
C 0.26 -0.64 3.39
C -1.51 -0.46 1.63
H 1.32 0.41 0.12
H -2.28 0.17 1.19
H 1.34 -1.09 -4.08
C -0.44 -0.81 0.59
H -0.87 -1.17 -0.35
H -1.22 2.24 -4.89
C -0.67 0.32 2.65
C 0.52 -1.86 1.18
H 1.99 -0.61 2.12
C 0.08 0.55 -4.65
H -0.47 2.18 1.54
C 0.11 1.28 1.74
SMILES: c1ccc(O[C@H]2C[C@@H]3CCC[C@H]2C3)cc1